Calculated forces (±0.00018 hartree/bohr), one bond to hydrogen stretched or pressed. Atoms in the order of the SMILES, hydrogens last

molecule	bond	relaxed length (bohr)	length (bohr)	force on H, away from its neighbour (hartree/bohr)	energy above the relaxed shape (hartree)
C[S@@](=O)[C@H]1C=CCC[C@@H]1CCO	C4–H16	2.064	2.682	-0.0839	0.0354
C=C[C@@H](OC(=O)CCC(=O)O)c1cccs1	C7–H21	2.062	2.681	-0.0866	0.0363